# Calculated proton affinities of C#CCSCC(C)(C)C (isolated molecules, 298.15 K, ±2 kJ/mol)

ion formed	atom	proton affinity (kJ/mol)
C#CC[SH+]CC(C)(C)C	S	850.2